## Bonds broken and formed, calculated (isolated molecules, 298.15 K, bond dissociation enthalpies in kJ/mol, ±2 kJ/mol)

O=C(CCl)c1cccc(Br)c1 + hydrogen ([H][H]) -> CC(=O)c1cccc(Br)c1 + hydrogen chloride (Cl): ΔH -85.2 kJ/mol
  broken: C-Cl in O=C(CCl)c1cccc(Br)c1 315.1, H-H in hydrogen ([H][H]) 435.4
  formed: C-H in CC(=O)c1cccc(Br)c1 404.6, Cl-H in hydrogen chloride (Cl) 431.1

O=C(CCl)c1cccc(C2CC2)c1 + ammonia (N) -> NC(Cl)C(=O)c1cccc(C2CC2)c1 + hydrogen ([H][H]): ΔH 47.8 kJ/mol
  broken: C-H in O=C(CCl)c1cccc(C2CC2)c1 378.4, N-H in ammonia (N) 448.6
  formed: C-N in NC(Cl)C(=O)c1cccc(C2CC2)c1 343.8, H-H in hydrogen ([H][H]) 435.4